# Calculated reaction enthalpies from bond strengths (gas phase, 298.15 K, bond dissociation enthalpies in kcal/mol, ±0.6 kcal/mol)

CC(=O)Oc1ccc2cccnc2c1 + Cl -> CC(=O)OCl + c1ccc2ncccc2c1
Broken: O-C in CC(=O)Oc1ccc2cccnc2c1 100.1, Cl-H in Cl 103.0
Formed: O-Cl in CC(=O)OCl 47.0, C-H in c1ccc2ncccc2c1 112.7
ΔH = 203.1 - 159.7 = 43.4 kcal/mol